**Computed heats of reaction (gas phase, 298.15 K, ±0.8 kcal/mol)**

{"reaction": "COS(=O)(=O)OCN(C)C + water, O = CN(C)COS(=O)(=O)O + methanol, CO", "reaction_enthalpy_kcal_per_mol": 3.3}
{"reaction": "COS(=O)(=O)OCN(C)C + chlorine, ClCl = CN(C)COS(=O)(=O)OCCl + hydrogen chloride, Cl", "reaction_enthalpy_kcal_per_mol": -28.5}
{"reaction": "CS(=O)(=O)c1c[nH]c2cc(C(N)=O)ccc12 + water, O = CS(=O)(=O)c1c[nH]c2cc(C(=O)O)ccc12 + ammonia, N", "reaction_enthalpy_kcal_per_mol": 0.1}
{"reaction": "CS(=O)(=O)c1c[nH]c2cc(C(N)=O)ccc12 + nitric acid, O[N+](=O)[O-] = CS(=O)(=O)c1c([N+](=O)[O-])[nH]c2cc(C(N)=O)ccc12 + water, O", "reaction_enthalpy_kcal_per_mol": -21.8}